**Computed bonds broken and formed (isolated molecules, 298.15 K, bond dissociation enthalpies in kJ/mol, machine-learned potential, ±2 kJ/mol)**

CCCOC(=O)O + S -> CCS + COC(=O)O
Broken: C-C in CCCOC(=O)O 377.2, S-H in S 380.5
Formed: C-S in CCS 310.7, C-H in COC(=O)O 419.0
ΔH = 757.7 - 729.7 = 28.0 kJ/mol

CSC=C(O)CCC#N + S -> CSC=C(O)CS + CC#N
Broken: C-C in CSC=C(O)CCC#N 296.3, S-H in S 380.5
Formed: C-S in CSC=C(O)CS 242.7, C-H in CC#N 403.1
ΔH = 676.8 - 645.8 = 31.0 kJ/mol

C#Cc1cccc(C=CCOC(C)=O)c1 + Cl -> CC(=O)Cl + C#Cc1cccc(C=CCO)c1
Broken: C-O in C#Cc1cccc(C=CCOC(C)=O)c1 419.7, Cl-H in Cl 431.1
Formed: C-Cl in CC(=O)Cl 352.4, O-H in C#Cc1cccc(C=CCO)c1 442.6
ΔH = 850.8 - 795.0 = 55.8 kJ/mol

C=CC(CC(=O)O)OC=N + F -> O=C(O)CF + C=CCOC=N
Broken: C-C in C=CC(CC(=O)O)OC=N 293.1, F-H in F 570.3
Formed: C-F in O=C(O)CF 435.2, C-H in C=CCOC=N 348.6
ΔH = 863.4 - 783.8 = 79.6 kJ/mol

CC(Cl)CCN + CCl -> CCCN + CC(Cl)Cl
Broken: C-C in CC(Cl)CCN 372.0, C-Cl in CCl 349.7
Formed: C-C in CCCN 375.2, C-Cl in CC(Cl)Cl 333.1
ΔH = 721.7 - 708.3 = 13.4 kJ/mol